Calculated tautomeric equilibria (gas phase, 298.15 K, ±0.6 kcal/mol)

tautomer A: tautomer B, ΔH (A to B) (kcal/mol), ΔG (A to B) (kcal/mol)
CC(F)NC(=O)c1ccccc1: CC(F)N=C(O)c1ccccc1, 10.8, 11.3
CC(N)NC(=O)c1ccccc1: CC(N)N=C(O)c1ccccc1, 10.2, 10.9
CC(NC(=O)c1ccccc1)C(N)=O: CC(NC(=O)c1ccccc1)C(=N)O, 14.9, 14.5
CC(NC(=O)c1ccccc1)C(N)=O: CC(N=C(O)c1ccccc1)C(=N)O, 27.0, 27.0
CC(NC(=O)c1ccccc1)C(N)=O: CC(N=C(O)c1ccccc1)C(N)=O, 11.8, 12.2
CC(NC(=O)c1ccccc1)C(N)=O: CC(N=C(O)c1ccccc1)=C(N)O, 34.7, 34.7